# Electron affinities of radicals, calculated (isolated molecules, 298.15 K, ±2 kJ/mol)

| radical | anion | electron affinity (kJ/mol) |
| --- | --- | --- |
| [CH2]S(=O)(=O)c1ncccc1S | [CH2-]S(=O)(=O)c1ncccc1S | 252.2 |
| CS(=O)(=O)c1ncccc1[S] | CS(=O)(=O)c1ncccc1[S-] | 302.0 |
| [NH]C(=O)c1ccncc1O | [NH-]C(=O)c1ccncc1O | 384.1 |
| NC(=O)c1ccncc1[O] | NC(=O)c1ccncc1[O-] | 312.7 |
| [CH2]C(=O)Oc1cc(F)cc(S(C)(=O)=O)c1 | [CH2-]C(=O)Oc1cc(F)cc(S(C)(=O)=O)c1 | 261.8 |
| [CH2]S(=O)(=O)c1cc(F)cc(OC(C)=O)c1 | [CH2-]S(=O)(=O)c1cc(F)cc(OC(C)=O)c1 | 255.5 |
| FC(F)(F)c1cccc2cc([S])[nH]c12 | FC(F)(F)c1cccc2cc([S-])[nH]c12 | 257.4 |
| FC(F)(F)c1cccc2c1[N]C(S)=C2 | FC(F)(F)c1cccc2cc(S)[n-]c12 | 288.1 |
| O=S(=O)([N]C1CSCCCC2CCNC21)c1ccccc1 | O=S(=O)([N-]C1CSCCCC2CCNC21)c1ccccc1 | 342.8 |
| O=S(=O)(NC1CSCCCC2CC[N]C21)c1ccccc1 | O=S(=O)(NC1CSCCCC2CC[N-]C21)c1ccccc1 | 182.1 |
| C=CCCC([O])(F)C#N | C=CCCC([O-])(F)C#N | 371.8 |
| [O]B(O)C(Br)CO | [O-]B(O)C(Br)CO | 373.1 |
| Cc1ccc(C([CH]C(=O)O)CO)cc1 | Cc1ccc(C([CH-]C(=O)O)CO)cc1 | 223.4 |
| Cc1ccc(C(CO)CC([O])=O)cc1 | Cc1ccc(C(CO)CC(=O)[O-])cc1 | 382.6 |
| CN(C)C(=O)[CH]C=O | CN(C)C(=O)[CH-]C=O | 253.9 |
| N#C[CH]NC(=O)OCC1CC1 | N#C[CH-]NC(=O)OCC1CC1 | 149.3 |
| N#CC[N]C(=O)OCC1CC1 | N#CC[N-]C(=O)OCC1CC1 | 325.1 |